# Proton affinities, calculated (gas phase, 298.15 K, machine-learned potential, ±0.02 eV)

## CC(C)COC(=O)C(O)S

ion formed,atom,proton affinity (eV)
CC(C)COC(=[OH+])C(O)S,O,8.705
CC(C)COC(=O)C(O)[SH2+],S,8.101
CC(C)C[OH+]C(=O)C(O)S,O,7.930

## CSCN=CCN

ion formed,atom,proton affinity (eV)
CSC[NH+]=CCN,N,9.974
CSCN=CC[NH3+],N,9.669
C[SH+]CN=CCN,S,8.810

## OCC1=NOCC1

ion formed,atom,proton affinity (eV)
OCC1=[NH+]OCC1,N,9.229
OCC1=N[OH+]CC1,O,8.265

## Oc1cccc2ccccc12

ion formed,atom,proton affinity (eV)
[OH2+]c1cccc2ccccc12,O,7.798